Computed reaction thermochemistry (isolated molecules, 298.15 K, from a machine-learned potential, ±3 kJ/mol)

reaction: type, heat of reaction (kJ/mol), Gibbs energy of reaction (kJ/mol)
NCc1ccc(F)cc1Cl + hydrogen chloride (Cl) → NCc1ccc(F)cc1 + chlorine (ClCl): reverse of the chlorination of the aromatic ring, 123, 119